**Tautomers (calculated, gas phase, 298.15 K, machine-learned potential, ±1.7 kJ/mol)**

tautomer A: tautomer B; ΔH (A to B) (kJ/mol); ΔG (A to B) (kJ/mol)
- C=CCOC(=O)C(C)N: C=CCOC(O)C(C)=N; 72.8; 73.7
- C=CCOC(=O)C(C)N: C=CCOC(O)C(=C)N; 93.9; 96.6
- C=CCOC(=O)C(C)N: C=CCOC(O)=C(C)N; 96.3; 97.1